## Conformers of NC[C@H]1CCC=C1C(N)=O, computed (isolated molecules, atoms numbered as in the SMILES, hydrogens last, ±0.4 kJ/mol)

{"conformer": "1", "shape": "H11-N1-C2-C3 175°; N1-C2-C3-C4 156°; C6-C7-C8-N9 -173°; C7-C8-N9-H21 -179°; hydrogen bond N9-H···N1 1.91 Å", "relative_energy_kj_per_mol": 0.0}
{"conformer": "2", "shape": "H11-N1-C2-C3 84°; N1-C2-C3-C4 -174°; C6-C7-C8-N9 179°; C7-C8-N9-H21 -174°; hydrogen bond N9-H···N1 2.13 Å", "relative_energy_kj_per_mol": 1.9}
{"conformer": "3", "shape": "H11-N1-C2-C3 171°; N1-C2-C3-C4 -57°; C6-C7-C8-N9 -17°; C7-C8-N9-H21 -21°", "relative_energy_kj_per_mol": 5.6}
{"conformer": "4", "shape": "H11-N1-C2-C3 69°; N1-C2-C3-C4 69°; C6-C7-C8-N9 -14°; C7-C8-N9-H21 -171°", "relative_energy_kj_per_mol": 8.0}
{"conformer": "5", "shape": "H11-N1-C2-C3 74°; N1-C2-C3-C4 -68°; C6-C7-C8-N9 32°; C7-C8-N9-H21 171°", "relative_energy_kj_per_mol": 8.8}